Calculated isomers (gas phase, 298.15 K)

**C11H13F3O2 (±0.03 eV)**

isomer,enthalpy above the lowest of these (eV)
COCC[C@@H](O)c1ccc(C(F)(F)F)cc1,0.707
FC(F)(F)O[C@H]1CC[C@H](c2ccco2)CC1,0.481
CC[C@@](O)(OC)c1ccc(C(F)(F)F)cc1,0.306
CO[C@@](O)(CC(F)(F)F)c1ccc(C)cc1,0.251
CC[C@@H](O)[C@H](O)c1ccc(C(F)(F)F)cc1,0.167
C[C@@H](O)[C@H](O)Cc1ccc(C(F)(F)F)cc1,0.102
O[C@@H](Cc1ccccc1)[C@@H](O)CC(F)(F)F,0.061
Cc1ccc([C@@H](O)[C@@H](O)CC(F)(F)F)cc1,0.000

**C3H5ClO3S (±0.008 eV)**

isomer,enthalpy above the lowest of these (eV)
CS(=O)(=O)[C@@H]1O[C@@H]1Cl,0.169
CS(=O)(=O)[C@@H]1O[C@H]1Cl,0.000

**C8H13N3O4S2 (±0.012 eV)**

isomer,enthalpy above the lowest of these (eV)
NC(=O)N1C[C@@]2(NO)C[C@@H](C(=O)O)[C@H](S)[C@@H]2S1,0.555
NC(=O)N1C[C@@]2(NO)C[C@@H](C(=O)O)[C@@H](S)[C@@H]2S1,0.550
NC(=O)N1C[C@@]2(NO)C[C@H](C(=O)O)[C@@H](S)[C@@H]2S1,0.443
NC(=O)N1C[C@@]2(NO)C[C@@H](C(=O)O)[C@H](S)[C@H]2S1,0.000

**C7H18N2O3SSi (±0.03 eV)**

isomer,enthalpy above the lowest of these (eV)
C[Si](C)(C)CNC(=O)[C@@H](N)S(C)(=O)=O,0.034
C[Si](C)(C)[C@@H](N)C(=O)NCS(C)(=O)=O,0.000

**C8H12O4S (±0.01 eV)**

isomer,enthalpy above the lowest of these (eV)
CC(=O)C/C=C/[C@@H](C=O)S(C)(=O)=O,0.049
CC(=O)C/C=C\[C@@H](C=O)S(C)(=O)=O,0.000

**C16H19NO2S2 (±0.04 eV)**

isomer,enthalpy above the lowest of these (eV)
C#Cc1coc2c1CC[C@@H]2C(=O)NC1CCSCSCC1,2.426
CS/C(=C/[C@@H](S)C(C)=O)c1ccccc1NC(=O)C1CC1,0.853
Cc1csc(OC(=O)[C@@]23CSCC[C@H]2CC[C@H](C#N)C3)c1,0.000

**C6H7N5O3 (±0.01 eV)**

isomer,enthalpy above the lowest of these (eV)
O=C(OC1(/C=N\O)CC1)n1ncnn1,0.057
O=C(OC1(/C=N/O)CC1)n1ncnn1,0.000

**C8H14O (±0.008 eV)**

isomer,enthalpy above the lowest of these (eV)
C[C@@H]1C=CCC[C@@H]1CO,0.034
C[C@@H]1C=CCC[C@H]1CO,0.000